Bonds broken and formed (computed, isolated molecules, 298.15 K, bond dissociation enthalpies in kcal/mol, machine-learned potential, ±0.6 kcal/mol)

CC(=O)Nc1ccnc(N(C)C)c1 + N -> CN + CN(C)c1cc(NC=O)ccn1; broken C-C in CC(=O)Nc1ccnc(N(C)C)c1 88.0, N-H in N 107.2; formed C-N in CN 84.2, C-H in CN(C)c1cc(NC=O)ccn1 94.0; ΔH 195.2 - 178.2 = 17.0 kcal/mol